Calculated heats of reaction (gas phase, 298.15 K, ±0.9 kcal/mol)

reaction,type,ΔH (kcal/mol)
SCNCc1ccccc1 + ClCl → SCNCc1ccc(Cl)cc1 + Cl,chlorination of the aromatic ring,-29.4
c1ccc(CCNCCc2ccccc2)cc1 + O[N+](=O)[O-] → O=[N+]([O-])c1ccc(CCNCCc2ccccc2)cc1 + O,nitration of the aromatic ring with nitric acid,-32.5
c1ccc(CNCc2ccccc2)cc1 + ClCl → Clc1ccc(CNCc2ccccc2)cc1 + Cl,chlorination of the aromatic ring,-29.7